Enthalpies of isomers (computed, gas phase, 298.15 K):

**C11H12FN (±0.2 kcal/mol)**

isomer: enthalpy above the lowest of these (kcal/mol)
- C=C(/C=C/CF)c1ccc(N)cc1: 0.0
- C=C(/C=C\CF)c1ccc(N)cc1: 1.9

**C6H10N4O4S (±0.7 kcal/mol)**

- O=S(=O)(N[C@@H]1CNCOC1)c1ncno1: 0.0
- C[C@@H](CS(N)(=O)=O)c1ncc([N+](=O)[O-])[nH]1: 1.6